Bond lengths and angles of CC(=O)[C@H](C(=O)O)[C@@H](c1n[nH]c(Cl)c1C=O)[C@H](N)S, calculated (gas phase, atoms numbered as in the SMILES, hydrogens last):

bond: length (Å)
- C1-C2: 1.499
- C2=O3: 1.209
- C2-C4: 1.537
- C4-C5: 1.512
- C5=O6: 1.200
- C5-O7: 1.351
- C4-C8: 1.532
- C8-C9: 1.499
- C9:N10: 1.325
- N10:N11: 1.354
- N11:C12: 1.340
- C12-Cl13: 1.698
- C12:C14: 1.381
- C14-C15: 1.456
- C15=O16: 1.214
- C8-C17: 1.537
- C17-N18: 1.445
- C17-S19: 1.842
- C14:C9: 1.421

angle: value (degrees)
- C1-C2-O3: 123.4
- C1-C2-C4: 116.6
- O3-C2-C4: 120.0
- C2-C4-C5: 107.9
- C2-C4-C8: 111.9
- C5-C4-C8: 110.6
- C4-C5-O6: 126.2
- C4-C5-O7: 111.0
- O6-C5-O7: 122.8
- C4-C8-C9: 110.1
- C4-C8-C17: 110.5
- C9-C8-C17: 111.9
- C8-C9-N10: 120.6
- C8-C9-C14: 128.0